## Effects of one substituent, calculated (gas phase, 298.15 K, machine-learned potential, ±0.02 eV)

### Bond dissociation enthalpy

substituent,molecule,product,bond dissociation enthalpy (eV)
formyl,CN(CC=O)C(=O)CCO,CN(CC=O)C(=O)[CH]CO + [H],4.197
hydroxy,CN(CO)C(=O)CCO,CN(CO)C(=O)[CH]CO + [H],4.186
acetoxy,CC(=O)OCN(C)C(=O)CCO,CC(=O)OCN(C)C(=O)[CH]CO + [H],4.199
methylsulfonyl,CN(CS(C)(=O)=O)C(=O)CCO,CN(CS(C)(=O)=O)C(=O)[CH]CO + [H],4.174
vinyl,C=CCN(C)C(=O)CCO,C=CCN(C)C(=O)[CH]CO + [H],4.192
amino,CN(CN)C(=O)CCO,CN(CN)C(=O)[CH]CO + [H],4.185
chloromethyl,CN(CCCl)C(=O)CCO,CN(CCCl)C(=O)[CH]CO + [H],4.181
nitro,CN(C[N+](=O)[O-])C(=O)CCO,CN(C[N+](=O)[O-])C(=O)[CH]CO + [H],4.214

### Deprotonation enthalpy

substituent,molecule,product,deprotonation enthalpy (eV)
phenyl,O=C(OCc1ccccc1)C(O)Cl,O=C(OCc1ccccc1)[C-](O)Cl,15.861
tert-butyl,CC(C)(C)COC(=O)C(O)Cl,CC(C)(C)COC(=O)[C-](O)Cl,15.975
dimethylamino,CN(C)COC(=O)C(O)Cl,CN(C)COC(=O)[C-](O)Cl,15.908
ethynyl,C#CCOC(=O)C(O)Cl,C#CCOC(=O)[C-](O)Cl,15.834
vinyl,C=CCOC(=O)C(O)Cl,C=CCOC(=O)[C-](O)Cl,15.845
acetoxy,CC(=O)OCOC(=O)C(O)Cl,CC(=O)OCOC(=O)[C-](O)Cl,15.560
methyl,CCOC(=O)C(O)Cl,CCOC(=O)[C-](O)Cl,16.077
isopropyl,CC(C)COC(=O)C(O)Cl,CC(C)COC(=O)[C-](O)Cl,16.023